Reaction thermochemistry (computed, isolated molecules, 298.15 K, machine-learned potential, ±3 kJ/mol)

reaction: type; ΔH (kJ/mol)
CSC1CCN(C)C1 + ClCl (chlorine) → CSC1(Cl)CCN(C)C1 + Cl (hydrogen chloride): chlorination of a saturated carbon; -124
CSC1CCN(C)C1 + OO (hydrogen peroxide) → CN1CCC(S(C)=O)C1 + O (water): oxidation of the sulfur atom with hydrogen peroxide; -223